Calculated bond dissociation enthalpies of OCCC(S)=NO (gas phase, 298.15 K, machine-learned potential, ±1.8 kJ/mol)

bond: radicals formed | bond dissociation enthalpy (kJ/mol)
- O-H: [O]CCC(S)=NO + hydrogen atom, [H] | 445
- C-C: [CH2]CO + ON=[C]S | 415
- C-O: hydroxyl radical, [OH] + [CH2]CC(S)=NO | 399
- C-H: O[CH]CC(S)=NO + hydrogen atom, [H] | 396
- C-H: OC[CH]C(S)=NO + hydrogen atom, [H] | 379
- O-H: [O]N=C(S)CCO + hydrogen atom, [H] | 372
- S-H: OCCC([S])=NO + hydrogen atom, [H] | 365
- C-S: OCC[C]=NO + sulfanyl radical, [SH] | 348
- C-C: [CH2]O + [CH2]C(S)=NO | 322
- N-O: [N]=C(S)CCO + hydroxyl radical, [OH] | 265